Computed vibrations (isolated molecules, harmonic):

**O=C[C@H]1NC(=O)[C@@H]1c1cccs1, C8H7NO2S**

Harmonic vibrations (cm^-1): 22, 61, 76, 96, 134, 223, 256, 294, 302, 391, 490, 531, 555, 587, 639, 701, 712, 755, 763, 825, 861, 868, 878, 923, 950, 969, 1052, 1062, 1098, 1102, 1138, 1168, 1198, 1251, 1273, 1339, 1362, 1389, 1401, 1407, 1484, 1582, 1781, 1864, 2940, 3058, 3071, 3216, 3229, 3256, 3626
Zero-point energy: 3.733 eV
Entropy at 298.15 K (vibrations below 60 cm^-1 counted as 60): 438.3 J/(mol K)
Rotational constants (GHz): 1.512, 0.563, 0.436

**NNc1onnc1CCc1ccoc1CC[C@H](Cl)C1CCCC1, C16H23ClN4O2**

Harmonic vibrations (cm^-1): 6, 21, 25, 42, 57, 65, 69, 80, 105, 109, 132, 151, 162, 196, 221, 227, 254, 271, 274, 298, 309, 338, 370, 383, 405, 448, 487, 492, 514, 532, 575, 601, 611, 624, 635, 662, 668, 688, 701, 733, 750, 767, 775, 781, 814, 861, 862, 882, 906, 916, 924, 935, 936, 956, 957, 985, 989, 1010, 1027, 1038, 1040, 1068, 1075, 1081, 1112, 1129, 1148, 1160, 1178, 1192, 1203, 1209, 1224, 1240, 1250, 1259, 1266, 1274, 1286, 1292, 1298, 1315, 1326, 1330, 1340, 1345, 1348, 1352, 1360, 1369, 1373, 1388, 1406, 1418, 1443, 1454, 1476, 1484, 1490, 1491, 1495, 1497, 1497, 1518, 1538, 1553, 1659, 1672, 1700, 3032, 3033, 3044, 3045, 3047, 3048, 3056, 3059, 3062, 3075, 3088, 3095, 3097, 3099, 3103, 3112, 3113, 3114, 3239, 3286, 3463, 3558, 3622
Zero-point energy: 10.522 eV
Entropy at 298.15 K (vibrations below 60 cm^-1 counted as 60): 657.5 J/(mol K)
Rotational constants (GHz): 0.371, 0.158, 0.139